**Calculated bond lengths and angles (isolated molecules, atoms numbered as in the SMILES, hydrogens last)**

c1c2c(nn1C[C@@]13CCCC[C@@H]1CCNC3)OC2

| bond | length (Å) |
| --- | --- |
| C1:C2 | 1.373 |
| C2:C3 | 1.378 |
| C3:N4 | 1.310 |
| N4:N5 | 1.382 |
| N5-C6 | 1.448 |
| C6-C7 | 1.539 |
| C7-C8 | 1.534 |
| C8-C9 | 1.525 |
| C9-C10 | 1.525 |
| C10-C11 | 1.527 |
| C11-C12 | 1.533 |
| C12-C13 | 1.532 |
| C13-C14 | 1.517 |
| C14-N15 | 1.455 |
| N15-C16 | 1.453 |
| C3-O17 | 1.380 |
| O17-C18 | 1.500 |
| N5:C1 | 1.371 |
| C12-C7 | 1.548 |
| C18-C2 | 1.518 |
| C16-C7 | 1.533 |
| C1-H19 | 1.076 |
| C6-H20 | 1.086 |
| C6-H21 | 1.092 |
| C8-H22 | 1.091 |
| C8-H23 | 1.091 |
| C9-H24 | 1.092 |
| C9-H25 | 1.091 |
| C10-H26 | 1.093 |
| C10-H27 | 1.091 |
| C11-H28 | 1.093 |
| C11-H29 | 1.093 |
| C12-H30 | 1.099 |
| C13-H31 | 1.092 |
| C13-H32 | 1.090 |
| C14-H33 | 1.090 |
| C14-H34 | 1.103 |
| N15-H35 | 1.010 |
| C16-H36 | 1.106 |
| C16-H37 | 1.091 |
| C18-H38 | 1.085 |
| C18-H39 | 1.085 |

| angle | value (degrees) |
| --- | --- |
| C2-C1-N5 | 105.3 |
| C1-C2-C3 | 103.5 |
| C1-C2-C18 | 170.4 |
| C3-C2-C18 | 85.5 |
| C2-C3-N4 | 117.6 |
| C2-C3-O17 | 99.7 |
| N4-C3-O17 | 142.6 |
| C3-N4-N5 | 99.6 |
| N4-N5-C6 | 118.9 |
| N4-N5-C1 | 114.1 |
| C6-N5-C1 | 126.9 |
| N5-C6-C7 | 115.3 |
| C6-C7-C8 | 111.5 |
| C6-C7-C12 | 107.4 |

c1c[nH]c(C[C@]23CCCC[C@@H]2CCCC3)c1

| bond | length (Å) |
| --- | --- |
| C1:C2 | 1.372 |
| C2:N3 | 1.371 |
| N3:C4 | 1.373 |
| C4-C5 | 1.494 |
| C5-C6 | 1.550 |
| C6-C7 | 1.534 |
| C7-C8 | 1.527 |
| C8-C9 | 1.526 |
| C9-C10 | 1.526 |
| C10-C11 | 1.526 |
| C11-C12 | 1.526 |
| C12-C13 | 1.526 |
| C13-C14 | 1.526 |
| C14-C15 | 1.527 |
| C4:C16 | 1.377 |
| C16:C1 | 1.422 |
| C11-C6 | 1.546 |
| C15-C6 | 1.534 |
| C1-H17 | 1.076 |
| C2-H18 | 1.075 |
| N3-H19 | 1.003 |
| C5-H20 | 1.088 |
| C5-H21 | 1.091 |
| C7-H22 | 1.095 |
| C7-H23 | 1.092 |
| C8-H24 | 1.091 |
| C8-H25 | 1.095 |
| C9-H26 | 1.091 |
| C9-H27 | 1.094 |
| C10-H28 | 1.093 |
| C10-H29 | 1.094 |
| C11-H30 | 1.100 |
| C12-H31 | 1.094 |
| C12-H32 | 1.093 |
| C13-H33 | 1.091 |
| C13-H34 | 1.094 |
| C14-H35 | 1.091 |
| C14-H36 | 1.093 |
| C15-H37 | 1.092 |
| C15-H38 | 1.095 |
| C16-H39 | 1.077 |

| angle | value (degrees) |
| --- | --- |
| C2-C1-C16 | 107.2 |
| C1-C2-N3 | 107.6 |
| C2-N3-C4 | 110.4 |
| N3-C4-C5 | 122.2 |
| N3-C4-C16 | 106.8 |
| C5-C4-C16 | 131.1 |
| C4-C5-C6 | 115.2 |
| C5-C6-C7 | 110.4 |
| C5-C6-C11 | 111.1 |
| C5-C6-C15 | 110.1 |
| C7-C6-C11 | 108.0 |
| C7-C6-C15 | 109.3 |
| C11-C6-C15 | 107.9 |
| C6-C7-C8 | 113.1 |

c1c[nH]c(CC[C@@H]2CCC[C@@H]3NCC[C@H]23)n1

| bond | length (Å) |
| --- | --- |
| C1:C2 | 1.365 |
| C2:N3 | 1.376 |
| N3:C4 | 1.361 |
| C4-C5 | 1.492 |
| C5-C6 | 1.530 |
| C6-C7 | 1.526 |
| C7-C8 | 1.527 |
| C8-C9 | 1.523 |
| C9-C10 | 1.524 |
| C10-C11 | 1.529 |
| C11-N12 | 1.462 |
| N12-C13 | 1.474 |
| C13-C14 | 1.543 |
| C14-C15 | 1.538 |
| C4:N16 | 1.314 |
| N16:C1 | 1.377 |
| C15-C7 | 1.530 |
| C15-C11 | 1.529 |
| C1-H17 | 1.075 |
| C2-H18 | 1.074 |
| N3-H19 | 1.003 |
| C5-H20 | 1.092 |
| C5-H21 | 1.091 |
| C6-H22 | 1.091 |
| C6-H23 | 1.093 |
| C7-H24 | 1.097 |
| C8-H25 | 1.092 |
| C8-H26 | 1.095 |
| C9-H27 | 1.091 |
| C9-H28 | 1.094 |
| C10-H29 | 1.093 |
| C10-H30 | 1.095 |
| C11-H31 | 1.093 |
| N12-H32 | 1.011 |
| C13-H33 | 1.089 |
| C13-H34 | 1.094 |
| C14-H35 | 1.089 |
| C14-H36 | 1.090 |
| C15-H37 | 1.093 |

| angle | value (degrees) |
| --- | --- |
| C2-C1-N16 | 110.6 |
| C1-C2-N3 | 105.0 |
| C2-N3-C4 | 107.8 |
| N3-C4-C5 | 123.3 |
| N3-C4-N16 | 111.0 |
| C5-C4-N16 | 125.6 |
| C4-C5-C6 | 111.7 |
| C5-C6-C7 | 114.2 |
| C6-C7-C8 | 110.7 |
| C6-C7-C15 | 112.8 |
| C8-C7-C15 | 112.0 |
| C7-C8-C9 | 111.5 |
| C8-C9-C10 | 110.1 |
| C9-C10-C11 | 111.5 |

c1c[nH]c(CC[C@@H]2CCC[C@H]3NCC[C@@H]23)n1

| bond | length (Å) |
| --- | --- |
| C1:C2 | 1.365 |
| C2:N3 | 1.376 |
| N3:C4 | 1.362 |
| C4-C5 | 1.488 |
| C5-C6 | 1.535 |
| C6-C7 | 1.535 |
| C7-C8 | 1.526 |
| C8-C9 | 1.522 |
| C9-C10 | 1.522 |
| C10-C11 | 1.519 |
| C11-N12 | 1.463 |
| N12-C13 | 1.463 |
| C13-C14 | 1.542 |
| C14-C15 | 1.546 |
| C4:N16 | 1.314 |
| N16:C1 | 1.378 |
| C15-C7 | 1.538 |
| C15-C11 | 1.537 |
| C1-H17 | 1.075 |
| C2-H18 | 1.074 |
| N3-H19 | 1.003 |
| C5-H20 | 1.093 |
| C5-H21 | 1.088 |
| C6-H22 | 1.093 |
| C6-H23 | 1.094 |
| C7-H24 | 1.096 |
| C8-H25 | 1.094 |
| C8-H26 | 1.094 |
| C9-H27 | 1.091 |
| C9-H28 | 1.092 |
| C10-H29 | 1.093 |
| C10-H30 | 1.093 |
| C11-H31 | 1.103 |
| N12-H32 | 1.012 |
| C13-H33 | 1.089 |
| C13-H34 | 1.098 |
| C14-H35 | 1.089 |
| C14-H36 | 1.090 |
| C15-H37 | 1.089 |

| angle | value (degrees) |
| --- | --- |
| C2-C1-N16 | 110.5 |
| C1-C2-N3 | 105.0 |
| C2-N3-C4 | 107.8 |
| N3-C4-C5 | 122.8 |
| N3-C4-N16 | 111.0 |
| C5-C4-N16 | 126.1 |
| C4-C5-C6 | 114.2 |
| C5-C6-C7 | 116.6 |
| C6-C7-C8 | 111.9 |
| C6-C7-C15 | 113.7 |
| C8-C7-C15 | 111.6 |
| C7-C8-C9 | 110.3 |
| C8-C9-C10 | 109.6 |
| C9-C10-C11 | 112.9 |

c1c[nH]c(CC[C@@H]2CCC[C@H]3NCC[C@H]23)n1

| bond | length (Å) |
| --- | --- |
| C1:C2 | 1.364 |
| C2:N3 | 1.377 |
| N3:C4 | 1.363 |
| C4-C5 | 1.489 |
| C5-C6 | 1.534 |
| C6-C7 | 1.531 |
| C7-C8 | 1.538 |
| C8-C9 | 1.530 |
| C9-C10 | 1.532 |
| C10-C11 | 1.511 |
| C11-N12 | 1.462 |
| N12-C13 | 1.479 |
| C13-C14 | 1.556 |
| C14-C15 | 1.528 |
| C4:N16 | 1.314 |
| N16:C1 | 1.379 |
| C15-C7 | 1.529 |
| C15-C11 | 1.529 |
| C1-H17 | 1.075 |
| C2-H18 | 1.074 |
| N3-H19 | 1.003 |
| C5-H20 | 1.088 |
| C5-H21 | 1.092 |
| C6-H22 | 1.091 |
| C6-H23 | 1.093 |
| C7-H24 | 1.095 |
| C8-H25 | 1.094 |
| C8-H26 | 1.090 |
| C9-H27 | 1.094 |
| C9-H28 | 1.091 |
| C10-H29 | 1.096 |
| C10-H30 | 1.091 |
| C11-H31 | 1.097 |
| N12-H32 | 1.014 |
| C13-H33 | 1.088 |
| C13-H34 | 1.089 |
| C14-H35 | 1.090 |
| C14-H36 | 1.089 |
| C15-H37 | 1.098 |

| angle | value (degrees) |
| --- | --- |
| C2-C1-N16 | 110.5 |
| C1-C2-N3 | 105.1 |
| C2-N3-C4 | 107.7 |
| N3-C4-C5 | 123.0 |
| N3-C4-N16 | 111.0 |
| C5-C4-N16 | 126.0 |
| C4-C5-C6 | 112.8 |
| C5-C6-C7 | 113.8 |
| C6-C7-C8 | 113.2 |
| C6-C7-C15 | 113.2 |
| C8-C7-C15 | 106.7 |
| C7-C8-C9 | 113.2 |
| C8-C9-C10 | 112.1 |
| C9-C10-C11 | 109.0 |

c1c[nH]c(CCC[C@@]23CCCC[C@@H]2CCCCCN3)n1

| bond | length (Å) |
| --- | --- |
| C1:C2 | 1.365 |
| C2:N3 | 1.377 |
| N3:C4 | 1.361 |
| C4-C5 | 1.493 |
| C5-C6 | 1.529 |
| C6-C7 | 1.524 |
| C7-C8 | 1.545 |
| C8-C9 | 1.533 |
| C9-C10 | 1.523 |
| C10-C11 | 1.524 |
| C11-C12 | 1.524 |
| C12-C13 | 1.538 |
| C13-C14 | 1.541 |
| C14-C15 | 1.540 |
| C15-C16 | 1.535 |
| C16-C17 | 1.528 |
| C17-C18 | 1.522 |
| C18-N19 | 1.461 |
| C4:N20 | 1.314 |
| N20:C1 | 1.378 |
| C13-C8 | 1.551 |
| N19-C8 | 1.463 |
| C1-H21 | 1.075 |
| C2-H22 | 1.074 |
| N3-H23 | 1.003 |
| C5-H24 | 1.091 |
| C5-H25 | 1.093 |
| C6-H26 | 1.091 |
| C6-H27 | 1.091 |
| C7-H28 | 1.092 |
| C7-H29 | 1.094 |
| C9-H30 | 1.092 |
| C9-H31 | 1.093 |
| C10-H32 | 1.091 |
| C10-H33 | 1.094 |
| C11-H34 | 1.091 |
| C11-H35 | 1.094 |
| C12-H36 | 1.092 |
| C12-H37 | 1.092 |
| C13-H38 | 1.095 |
| C14-H39 | 1.092 |
| C14-H40 | 1.093 |
| C15-H41 | 1.095 |
| C15-H42 | 1.092 |
| C16-H43 | 1.090 |
| C16-H44 | 1.092 |
| C17-H45 | 1.093 |
| C17-H46 | 1.094 |
| C18-H47 | 1.090 |
| C18-H48 | 1.094 |
| N19-H49 | 1.011 |

| angle | value (degrees) |
| --- | --- |
| C2-C1-N20 | 110.6 |
| C1-C2-N3 | 105.0 |
| C2-N3-C4 | 107.8 |
| N3-C4-C5 | 123.5 |
| N3-C4-N20 | 111.0 |
| C5-C4-N20 | 125.5 |
| C4-C5-C6 | 111.4 |
| C5-C6-C7 | 111.8 |
| C6-C7-C8 | 115.1 |
| C7-C8-C9 | 111.3 |
| C7-C8-C13 | 108.9 |
| C7-C8-N19 | 111.7 |
| C9-C8-C13 | 109.9 |
| C9-C8-N19 | 105.7 |